## Computed isomers (gas phase, 298.15 K, machine-learned potential, ±0.02 eV)

### C10H11N3O2S3

isomer: relative enthalpy (eV)
CCCO/C(=C\c1ncns1)c1nc(S)sc1O: 0.000
CCCO/C(=C/c1ncns1)c1nc(S)sc1O: 0.021

### C7H9F3O

O=C[C@@H]1CC[C@H](C(F)(F)F)C1: 0.000
C=C(/C=C/OC(F)(F)F)CC: 1.015
C/C(=C\OC(F)(F)F)C1CC1: 1.370
COCC1=C[C@@H](C(F)(F)F)C1: 1.872
COC[C@@H]1C=C(C(F)(F)F)C1: 2.010

### C8H17NO2Si

C[Si](C)(C)[C@@H]1CCN(C(=O)O)C1: 0.000
C[Si](C)(C)CC(=O)C(=O)CCN: 0.928
CO[C@@](O)(CC#N)C[Si](C)(C)C: 1.210
C[Si](C)(C)[C@@](O)(C#N)CCCO: 1.259
C[Si](C)(C)CNC(=O)C[C@@H]1CO1: 1.640
COC(CC#N)(OC)[Si](C)(C)C: 2.090
C[Si](C)(C)[C@@H]1CO[C@H](/C=N/O)C1: 2.842